Distorted molecules, calculated forces (eV/Å, ±0.009) and positions (Å). Atoms in the order of the SMILES, hydrogens last

# C=C[C@@H]([SiH3])O/C=C/C(=O)OC

Energy above the relaxed shape: 0.32 eV

{"atoms": ["C", "C", "C", "Si", "O", "C", "C", "C", "O", "O", "C", "H", "H", "H", "H", "H", "H", "H", "H", "H", "H", "H", "H"],
 "forces": [[0.88, -1.14, -0.14], [-0.71, 0.55, 0.81], [-1.29, -1.19, -1.02], [1.48, 0.29, -0.25], [-0.34, 0.08, 0.58], [1.01, 2.91, -0.68], [-1.49, -3.37, 0.5], [-0.02, 0.85, 0.15], [0.43, -0.65, -0.23], [-0.43, 0.14, -0.08], [1.78, -0.3, 1.68], [-0.07, 0.2, -0.1], [-0.44, 0.45, -0.23], [0.3, -0.09, -0.03], [0.78, 0.69, 0.71], [-0.33, 0.07, -0.14], [-0.23, -0.3, -0.18], [-0.45, 0.26, 0.27], [0.29, -0.55, 0.01], [-0.08, 0.59, 0.12], [-0.1, -0.32, -1.2], [-0.8, 0.51, -0.52], [-0.17, 0.31, -0.02]],
 "positions": [[-2.34, -0.23, -1.4], [-2.3, 0.09, -0.11], [-1.54, -0.63, 0.96], [-2.75, -1.69, 2.05], [-0.59, -1.57, 0.4], [0.57, -1.08, 0.0], [0.96, 0.26, -0.11], [2.29, 0.52, -0.6], [3.12, -0.27, -0.94], [2.5, 1.85, -0.6], [3.77, 2.22, -1.06], [-1.74, -1.06, -1.74], [-2.93, 0.27, -2.13], [-2.96, 0.88, 0.26], [-1.05, 0.09, 1.58], [-1.91, -2.26, 3.15], [-3.3, -2.73, 1.2], [-3.76, -0.78, 2.55], [1.25, -1.82, -0.35], [0.28, 1.04, 0.12], [3.98, 1.89, -2.04], [4.57, 1.75, -0.42], [3.86, 3.29, -0.99]]}

# CC(=O)OC(=O)CC(=O)CO

Energy above the relaxed shape: 2.74 eV

{"atoms": ["C", "C", "O", "O", "C", "O", "C", "C", "O", "C", "O", "H", "H", "H", "H", "H", "H", "H", "H"],
 "forces": [[0.81, -3.85, -4.68], [-2.29, 0.77, 2.57], [-0.05, -0.76, 0.77], [1.19, -0.73, 0.96], [5.96, -2.28, -1.43], [-1.9, 0.61, 0.26], [-5.79, 0.22, -2.61], [-7.43, -0.49, -9.36], [5.52, 1.68, 9.38], [4.8, -0.9, 1.63], [-0.65, 2.46, 1.77], [1.23, 1.34, 0.93], [-0.22, -0.2, -0.01], [-1.84, 2.64, 1.25], [2.85, 1.58, 1.14], [0.49, -0.26, 0.56], [-2.12, -2.39, -0.39], [-0.28, 0.99, -1.69], [-0.29, -0.44, -1.05]],
 "positions": [[0.23, -1.93, 2.16], [0.05, -1.56, 0.59], [-0.97, -1.34, -0.03], [1.23, -1.34, 0.07], [1.44, -0.68, -1.08], [2.53, -0.95, -1.59], [0.59, 0.32, -1.54], [0.1, 1.2, -0.44], [0.6, 1.41, 0.52], [-1.37, 1.95, -0.69], [-1.47, 2.81, 0.34], [0.77, -1.17, 2.58], [-0.71, -2.13, 2.64], [0.93, -2.95, 1.97], [-0.47, -0.26, -1.96], [0.9, 0.89, -2.43], [-2.11, 1.25, -0.58], [-1.3, 2.39, -1.62], [-0.79, 2.72, 1.04]]}

# CS[C@@H]1COCO1

Energy above the relaxed shape: 0.22 eV

{"atoms": ["C", "S", "C", "C", "O", "C", "O", "H", "H", "H", "H", "H", "H", "H", "H"],
 "forces": [[-1.74, 1.27, 0.36], [0.41, 0.12, -0.44], [0.16, -1.78, 0.93], [0.73, -0.6, 2.45], [-0.68, -0.31, -0.46], [0.58, 0.36, -1.1], [0.15, 0.27, -0.14], [0.15, -0.13, -0.55], [0.4, -0.27, -0.12], [0.84, -1.01, 0.46], [-0.43, 1.32, -0.68], [-1.15, 0.34, -1.0], [0.43, 0.63, -1.0], [0.28, -0.45, 1.16], [-0.12, 0.22, 0.14]],
 "positions": [[0.7, 1.86, 1.56], [-0.33, 0.36, 1.53], [-0.47, 0.23, -0.29], [-1.33, -1.02, -0.64], [-0.47, -1.82, -1.41], [0.81, -1.42, -1.08], [0.75, -0.02, -0.93], [0.87, 2.09, 2.63], [1.61, 1.78, 1.01], [0.08, 2.72, 1.14], [-0.88, 1.13, -0.63], [-2.2, -0.8, -1.17], [-1.64, -1.57, 0.31], [1.14, -1.87, -0.18], [1.49, -1.68, -1.9]]}